## Reaction enthalpies from bond strengths, calculated (isolated molecules, 298.15 K, bond dissociation enthalpies in kJ/mol, from a machine-learned potential, ±3 kJ/mol)

CC(=CC=O)c1ccc(C(F)(F)F)cc1 + chlorine (ClCl) → CC(Cl)=CC=O + FC(F)(F)c1ccc(Cl)cc1
Broken: C-C in CC(=CC=O)c1ccc(C(F)(F)F)cc1 465.9, Cl-Cl in chlorine (ClCl) 242.0
Formed: C-Cl in CC(Cl)=CC=O 387.4, C-Cl in FC(F)(F)c1ccc(Cl)cc1 404.6
ΔH = 707.9 - 792.0 = -84.1 kJ/mol